## Electron affinities of radicals (calculated, gas phase, 298.15 K, machine-learned potential, ±0.03 eV)

radical	anion	electron affinity (eV)
[C]#Cc1cc(C(=O)O)cc(C=C)n1	[C-]#Cc1cc(C(=O)O)cc(C=C)n1	3.646
C#Cc1cc(C([O])=O)cc(C=C)n1	C#Cc1cc(C(=O)[O-])cc(C=C)n1	4.066
[C]#Cc1cc(C(C)(C)C)cc(NC(C)=O)n1	[C-]#Cc1cc(C(C)(C)C)cc(NC(C)=O)n1	3.434
C#Cc1cc(C(C)(C)C)cc([N]C(C)=O)n1	C#Cc1cc(C(C)(C)C)cc([N-]C(C)=O)n1	2.952
C#Cc1cc(C(C)(C)C)cc(NC([CH2])=O)n1	C#Cc1cc(C(C)(C)C)cc(NC([CH2-])=O)n1	2.135
[C]#Cc1cc(C(C)=O)cc(C(=O)OC)n1	[C-]#Cc1cc(C(C)=O)cc(C(=O)OC)n1	3.753
C#Cc1cc(C([CH2])=O)cc(C(=O)OC)n1	C#Cc1cc(C([CH2-])=O)cc(C(=O)OC)n1	2.598
[C]#Cc1cc(C(C)C)cc(C(=O)O)n1	[C-]#Cc1cc(C(C)C)cc(C(=O)O)n1	3.885
C#Cc1cc(C(C)C)cc(C([O])=O)n1	C#Cc1cc(C(C)C)cc(C(=O)[O-])n1	3.629
[C]#Cc1cc(C(C)C)cc(OC)n1	[C-]#Cc1cc(C(C)C)cc(OC)n1	3.303
[C]#Cc1cc(C=O)cc(OC(C)=O)n1	[C-]#Cc1cc(C=O)cc(OC(C)=O)n1	3.917
C#Cc1cc(C=O)cc(OC([CH2])=O)n1	C#Cc1cc(C=O)cc(OC([CH2-])=O)n1	2.682
[C]#Cc1cc(CN)nc(C(C)=O)c1	[C-]#Cc1cc(CN)nc(C(C)=O)c1	3.830
C#Cc1cc(C[NH])nc(C(C)=O)c1	C#Cc1cc(C[NH-])nc(C(C)=O)c1	1.459
C#Cc1cc(CN)nc(C([CH2])=O)c1	C#Cc1cc(CN)nc(C([CH2-])=O)c1	2.238